# Computed conformers (gas phase, atoms numbered as in the SMILES, hydrogens last, ±0.1 kcal/mol)

## COC(=O)c1cccc(S(=O)(=O)NCF)c1

conformer: shape | ΔE (kcal/mol)
1: C1-O2-C3-O4 -1°; O2-C3-C5-C6 178°; C8-C9-S10-O11 25°; C9-S10-N13-C14 76°; S10-N13-C14-F15 -79° | 0.00
2: C1-O2-C3-O4 0°; O2-C3-C5-C6 -179°; C8-C9-S10-O11 21°; C9-S10-N13-C14 -75°; S10-N13-C14-F15 79° | 0.02
3: C1-O2-C3-O4 0°; O2-C3-C5-C6 -3°; C8-C9-S10-O11 155°; C9-S10-N13-C14 75°; S10-N13-C14-F15 -78° | 0.24

## COC(=O)c1cccc(S(=O)(=O)NCO)c1

1: C1-O2-C3-O4 0°; O2-C3-C5-C6 -179°; C8-C9-S10-O11 -34°; C9-S10-N13-C14 91°; S10-N13-C14-O15 73°; hydrogen bond O15-H···O12 2.17 Å | 0.00
2: C1-O2-C3-O4 0°; O2-C3-C5-C6 -179°; C8-C9-S10-O11 172°; C9-S10-N13-C14 -90°; S10-N13-C14-O15 -73°; hydrogen bond O15-H···O11 2.17 Å | 0.01
3: C1-O2-C3-O4 0°; O2-C3-C5-C6 -179°; C8-C9-S10-O11 139°; C9-S10-N13-C14 91°; S10-N13-C14-O15 73°; hydrogen bond O15-H···O12 2.18 Å | 0.07
4: C1-O2-C3-O4 0°; O2-C3-C5-C6 -2°; C8-C9-S10-O11 166°; C9-S10-N13-C14 -92°; S10-N13-C14-O15 -73°; hydrogen bond O15-H···O11 2.18 Å | 0.31

## COCNS(=O)(=O)c1cccc(C(=O)O)c1

1: C1-O2-C3-N4 -65°; O2-C3-N4-S5 -69°; C3-N4-S5-O6 -171°; N4-S5-C8-C9 90°; C11-C12-C13-O14 -3° | 0.00
2: C1-O2-C3-N4 172°; O2-C3-N4-S5 -80°; C3-N4-S5-O6 -174°; N4-S5-C8-C9 95°; C11-C12-C13-O14 -176° | 0.52
3: C1-O2-C3-N4 177°; O2-C3-N4-S5 -79°; C3-N4-S5-O6 -44°; N4-S5-C8-C9 91°; C11-C12-C13-O14 1° | 0.53
4: C1-O2-C3-N4 69°; O2-C3-N4-S5 -122°; C3-N4-S5-O6 39°; N4-S5-C8-C9 93°; C11-C12-C13-O14 -1° | 0.85
5: C1-O2-C3-N4 -180°; O2-C3-N4-S5 77°; C3-N4-S5-O6 43°; N4-S5-C8-C9 101°; C11-C12-C13-O14 -178° | 1.00

## COCNS(=O)(=O)c1cccc(C)c1

1: C1-O2-C3-N4 -63°; O2-C3-N4-S5 -69°; C3-N4-S5-O6 -38°; N4-S5-C8-C9 90° | 0.00
2: C1-O2-C3-N4 -68°; O2-C3-N4-S5 125°; C3-N4-S5-O6 -41°; N4-S5-C8-C9 -91° | 0.72
3: C1-O2-C3-N4 -69°; O2-C3-N4-S5 125°; C3-N4-S5-O6 -173°; N4-S5-C8-C9 88° | 0.72
4: C1-O2-C3-N4 69°; O2-C3-N4-S5 -123°; C3-N4-S5-O6 -24°; N4-S5-C8-C9 78° | 0.97
5: C1-O2-C3-N4 -177°; O2-C3-N4-S5 80°; C3-N4-S5-O6 175°; N4-S5-C8-C9 -84° | 1.06

## COCNS(=O)(=O)c1cccc(CN)c1

1: C1-O2-C3-N4 -69°; O2-C3-N4-S5 125°; C3-N4-S5-O6 -44°; N4-S5-C8-C9 85°; C11-C12-C13-N14 34° | 0.00
2: C1-O2-C3-N4 69°; O2-C3-N4-S5 -125°; C3-N4-S5-O6 175°; N4-S5-C8-C9 93°; C11-C12-C13-N14 35° | 0.00
3: C1-O2-C3-N4 -172°; O2-C3-N4-S5 85°; C3-N4-S5-O6 180°; N4-S5-C8-C9 -89°; C11-C12-C13-N14 124° | 0.12
4: C1-O2-C3-N4 69°; O2-C3-N4-S5 -125°; C3-N4-S5-O6 43°; N4-S5-C8-C9 99°; C11-C12-C13-N14 161° | 0.14
5: C1-O2-C3-N4 -69°; O2-C3-N4-S5 124°; C3-N4-S5-O6 -42°; N4-S5-C8-C9 88°; C11-C12-C13-N14 157° | 0.15

## COCNS(=O)(=O)c1cccc(Cl)c1

1: C1-O2-C3-N4 -177°; O2-C3-N4-S5 79°; C3-N4-S5-O6 43°; N4-S5-C8-C9 -89° | 0.00
2: C1-O2-C3-N4 -69°; O2-C3-N4-S5 123°; C3-N4-S5-O6 -40°; N4-S5-C8-C9 87° | 0.18
3: C1-O2-C3-N4 -70°; O2-C3-N4-S5 122°; C3-N4-S5-O6 22°; N4-S5-C8-C9 -78° | 0.37
4: C1-O2-C3-N4 -69°; O2-C3-N4-S5 123°; C3-N4-S5-O6 23°; N4-S5-C8-C9 100° | 0.49